## Calculated electron affinities of radicals (gas phase, 298.15 K, from a machine-learned potential, ±0.5 kcal/mol)

| radical | anion | electron affinity (kcal/mol) |
| --- | --- | --- |
| CC(C)C1N[C]1C#N | CC(C)C1N[C-]1C#N | 40.8 |
| CC(C)C1[N]C1C#N | CC(C)C1[N-]C1C#N | 43.6 |
| CC([CH]C#N)C(=O)OO | CC([CH-]C#N)C(=O)OO | 48.0 |
| C[C](CC#N)C(=O)OO | C[C-](CC#N)C(=O)OO | 58.7 |
| CC(CC#N)C(=O)O[O] | CC(CC#N)C(=O)O[O-] | 69.1 |